# Computed conformers (gas phase, atoms numbered as in the SMILES, hydrogens last, ±0.4 kJ/mol)

## CC(=O)CC(=O)N(C)CS(C)(=O)=O

| conformer | shape | relative energy (kJ/mol) |
| --- | --- | --- |
| 1 | C1-C2-C4-C5 -162°; C2-C4-C5-O6 91°; C4-C5-N7-C8 4°; C5-N7-C9-S10 -99°; N7-C9-S10-C11 59° | 0.00 |
| 2 | C1-C2-C4-C5 76°; C2-C4-C5-O6 -93°; C4-C5-N7-C8 6°; C5-N7-C9-S10 -94°; N7-C9-S10-C11 72° | 2.18 |
| 3 | C1-C2-C4-C5 74°; C2-C4-C5-O6 -97°; C4-C5-N7-C8 4°; C5-N7-C9-S10 -93°; N7-C9-S10-C11 72° | 2.42 |
| 4 | C1-C2-C4-C5 -164°; C2-C4-C5-O6 106°; C4-C5-N7-C8 4°; C5-N7-C9-S10 100°; N7-C9-S10-C11 -68° | 4.10 |

## CC(=O)CC(=O)N(C)C[S@](C)=O

| conformer | shape | relative energy (kJ/mol) |
| --- | --- | --- |
| 1 | C1-C2-C4-C5 67°; C2-C4-C5-O6 -100°; C4-C5-N7-C8 179°; C5-N7-C9-S10 -88°; N7-C9-S10-C11 159° | 0.00 |
| 2 | C1-C2-C4-C5 -76°; C2-C4-C5-O6 90°; C4-C5-N7-C8 -2°; C5-N7-C9-S10 -106°; N7-C9-S10-C11 53° | 1.43 |
| 3 | C1-C2-C4-C5 -57°; C2-C4-C5-O6 104°; C4-C5-N7-C8 15°; C5-N7-C9-S10 -81°; N7-C9-S10-C11 113° | 2.04 |
| 4 | C1-C2-C4-C5 -79°; C2-C4-C5-O6 10°; C4-C5-N7-C8 2°; C5-N7-C9-S10 -102°; N7-C9-S10-C11 59° | 6.54 |
| 5 | C1-C2-C4-C5 76°; C2-C4-C5-O6 -93°; C4-C5-N7-C8 2°; C5-N7-C9-S10 106°; N7-C9-S10-C11 -78° | 8.70 |

## CC(=O)CC(=O)N(C)C[N+](=O)[O-]

| conformer | shape | relative energy (kJ/mol) |
| --- | --- | --- |
| 1 | C1-C2-C4-C5 57°; C2-C4-C5-O6 -104°; C4-C5-N7-C8 -14°; C5-N7-C9-N10 81°; N7-C9-N10-O11 -1° | 0.00 |
| 2 | C1-C2-C4-C5 79°; C2-C4-C5-O6 -101°; C4-C5-N7-C8 173°; C5-N7-C9-N10 82°; N7-C9-N10-O11 -19° | 1.04 |
| 3 | C1-C2-C4-C5 76°; C2-C4-C5-O6 -97°; C4-C5-N7-C8 12°; C5-N7-C9-N10 -84°; N7-C9-N10-O11 -177° | 1.36 |
| 4 | C1-C2-C4-C5 75°; C2-C4-C5-O6 -2°; C4-C5-N7-C8 14°; C5-N7-C9-N10 -81°; N7-C9-N10-O11 1° | 6.59 |